Enthalpies of isomers (computed, gas phase, 298.15 K)

C6H9NO4S (±0.5 kcal/mol):

isomer                               enthalpy above the lowest of these (kcal/mol)
CSCC(=O)OC(=O)CC(N)=O                0.0
CC(=O)[C@@H]1C(=O)N[C@H]1S(C)(=O)=O  35.3
CS(=O)(=O)[C@@H](O)CC(=O)CC#N        35.8
C=C/C=N/OC(=O)CS(C)(=O)=O            74.9

C3H7NOSi (±0.16 kcal/mol):

isomer                    enthalpy above the lowest of these (kcal/mol)
O=C[C@@H]1N[C@H]1[SiH3]   0.0
O=C[C@@H]1N[C@@H]1[SiH3]  1.3

C13H13N3S (±0.3 kcal/mol):

isomer                             enthalpy above the lowest of these (kcal/mol)
C(=N\c1ccc2ccccc2n1)/[C@@H]1NCCS1  0.0
C(=N/c1ccc2ccccc2n1)/[C@@H]1NCCS1  2.8

C11H21NO (±0.2 kcal/mol):

isomer                              enthalpy above the lowest of these (kcal/mol)
CC(C)NC(=O)[C@@H]1C[C@H]1C(C)(C)C   0.0
CC(C)NC(=O)[C@@H]1C[C@@H]1C(C)(C)C  3.9

C12H13FO (±0.2 kcal/mol):

isomer                     enthalpy above the lowest of these (kcal/mol)
COc1ccc(/C=C(\F)C2CC2)cc1  0.0
COc1ccc(/C=C(/F)C2CC2)cc1  1.2

C16H29BrNOP (±0.3 kcal/mol):

isomer                                                      enthalpy above the lowest of these (kcal/mol)
C=C[C@@]1([C@@H](Br)NP(C)C)OCC[C@@]2(C)[C@H]1CCC[C@@H]2C    0.0
C=C[C@@]1([C@@H](Br)NP(C)C)OCC[C@]2(C)[C@@H](C)CCC[C@@H]21  0.5
C=C[C@@]1([C@@H](Br)NP(C)C)OCC[C@]2(C)[C@H](C)CCC[C@H]21    0.7
C=C[C@@]1([C@@H](Br)NP(C)C)OCC[C@@]2(C)[C@H](C)CCC[C@@H]21  4.7

C8H13NO3 (±0.2 kcal/mol):

isomer                          enthalpy above the lowest of these (kcal/mol)
CC(=O)C[C@@H]1NC(=O)[C@@H]1CCO  0.0
CC(=O)C[C@@H]1NC(=O)[C@H]1CCO   0.4

C12H14O3 (±0.2 kcal/mol):

isomer                     enthalpy above the lowest of these (kcal/mol)
COc1ccc(/C=C/OCC(C)=O)cc1  0.0
COc1ccc(/C=C\OCC(C)=O)cc1  0.1